Bonds broken and formed, computed (isolated molecules, 298.15 K, bond dissociation enthalpies in kJ/mol, ±1.8 kJ/mol):

COCCF + S (hydrogen sulfide) → COCS + CF (fluoromethane)
Broken: C-C in COCCF 367, S-H in S (hydrogen sulfide) 380
Formed: C-S in COCS 303, C-H in CF (fluoromethane) 423
ΔH = 747 - 726 = 21 kJ/mol